**Calculated proton affinities of CCC(Cl)c1ccc(C#N)cc1 (gas phase, 298.15 K, ±0.5 kcal/mol)**

ion formed: atom | proton affinity (kcal/mol)
CCC(Cl)c1ccc(C#[NH+])cc1: N | 194.9